## Calculated geometry and vibrations (isolated molecules, Å, at the energy minimum)

### C[Si](C)(C)c1nnc(Oc2ccncn2)o1, C9H12N4O2Si

28
C9H12N4O2Si
H 0.5520 -2.1040 -4.5534
H 0.5718 2.9375 2.6610
C -0.4349 0.0292 4.0383
C 2.3487 0.1866 2.6962
H -0.8874 2.3919 1.8300
H -0.1456 0.6659 4.8754
H -2.2439 1.6051 -3.2520
N -1.1696 -0.0121 -2.5733
H 2.5576 -0.8401 2.9969
H -0.2550 -1.0085 4.3172
C 0.1825 2.2155 1.9417
C -0.2531 -1.5952 -0.7353
H -1.5052 0.1466 3.8714
N -1.0032 -1.6073 1.2500
C -0.5907 -0.3792 -5.1987
N -1.3690 0.6580 -4.8525
N -1.1103 -2.2130 -0.0110
O 0.4428 -0.6377 -0.1054
C -1.6153 0.7804 -3.5573
H 2.7711 0.8523 3.4502
H -0.3829 -0.4921 -6.2540
C -0.0925 -0.6895 1.1634
C -0.4128 -1.0136 -2.9571
O 0.0720 -1.8702 -2.0102
H 0.6589 2.4087 0.9802
H 2.8664 0.3760 1.7554
Si 0.5195 0.4772 2.5130
C -0.0719 -1.2684 -4.2800

Vibrational wavenumbers, cm⁻¹: 12, 26, 45, 70, 91, 95, 134, 154, 166, 174, 189, 194, 203, 244, 272, 329, 361, 385, 427, 481, 558, 608, 640, 664, 684, 685, 716, 716, 728, 779, 781, 783, 818, 848, 871, 872, 876, 901, 964, 981, 985, 1006, 1020, 1074, 1081, 1168, 1186, 1250, 1293, 1295, 1302, 1309, 1335, 1371, 1421, 1454, 1458, 1460, 1466, 1469, 1477, 1502, 1523, 1609, 1635, 1653, 3031, 3032, 3036, 3114, 3116, 3120, 3121, 3122, 3129, 3191, 3202, 3235
Zero-point energy: 548.9 kJ/mol
Entropy at 298.15 K (vibrations below 60 cm^-1 counted as 60): 548.9 J/(mol K)
Rotational constants (GHz): 1.110, 0.233, 0.218

### C[Si](C)(C)c1nnc(S(=O)(=O)NC(F)F)[nH]1, C6H12F2N4O2SSi

28
C6H12F2N4O2SSi
C -1.3913 1.7657 1.8960
Si 0.1789 2.0992 0.9450
N -0.5840 -0.2461 -0.6198
N 1.2337 -0.6530 -1.7867
H 0.9467 3.8122 -0.6440
C -0.0487 -4.1495 -0.3993
H -1.5588 2.5471 2.6385
C 0.0069 -1.0320 -1.5515
F 0.6285 -3.3363 0.4548
H -2.2656 1.7523 1.2423
H 1.7333 1.1529 2.6139
H -1.3437 0.8139 2.4272
F 0.5172 -5.3631 -0.3022
H 2.5825 2.1447 1.4300
H 0.9970 -3.7741 -2.1429
H -0.8116 3.6779 -0.6827
S -0.7895 -2.4215 -2.2586
H -1.5209 -0.3520 -0.2684
C 0.0586 3.6795 -0.0259
H -1.0889 -4.1827 -0.0935
N 1.4608 0.4364 -0.9808
O -0.6360 -2.3700 -3.6630
C 1.6793 2.0757 2.0362
C 0.3625 0.6801 -0.2816
O -2.0574 -2.4925 -1.6093
H 1.6676 2.9149 2.7327
N 0.0660 -3.7185 -1.7475
H -0.0232 4.5388 0.6413

Vibrational wavenumbers, cm⁻¹: 10, 20, 41, 52, 69, 81, 136, 147, 151, 167, 173, 174, 176, 195, 200, 255, 281, 322, 338, 350, 392, 428, 460, 538, 560, 587, 607, 616, 641, 680, 684, 701, 710, 715, 727, 771, 785, 869, 872, 874, 940, 1013, 1018, 1067, 1081, 1131, 1150, 1172, 1214, 1293, 1294, 1301, 1349, 1351, 1391, 1400, 1435, 1455, 1457, 1460, 1462, 1468, 1473, 1478, 1490, 1513, 3025, 3032, 3034, 3106, 3112, 3116, 3119, 3122, 3126, 3169, 3556, 3643
Zero-point energy: 529.8 kJ/mol
Entropy at 298.15 K (vibrations below 60 cm^-1 counted as 60): 586.6 J/(mol K)
Rotational constants (GHz): 0.781, 0.229, 0.209

### C[Si](C)(C)c1nnc2c(n1)NCC[C@@H]2NN, C9H18N6Si

34
C9H18N6Si
H -0.8673 0.1918 3.6943
C -0.2081 -1.7757 3.1504
Si -0.4507 0.9628 -3.0051
N -1.0574 0.2390 -0.3505
H -2.4392 2.0704 -3.9675
H 0.6868 -0.8896 -4.1629
H 2.4040 0.1282 2.4336
C 0.8159 2.2788 -3.3712
H -0.6234 -2.6748 2.6921
H -2.1556 -1.0224 3.6918
H 0.0994 -2.0158 4.1659
C 0.5996 -0.7648 1.0318
H 2.5273 -0.0774 4.8827
H 0.7331 3.1111 -2.6713
C -1.2624 -0.6824 3.1720
C -2.1754 1.6642 -2.9899
C -0.7150 -0.2730 0.8259
H -0.4598 -0.0886 -5.2444
N -1.6365 -0.3418 1.8086
H 1.6703 -2.1904 2.1728
C -0.0826 0.2652 -1.2809
H -2.9034 0.8959 -2.7297
H -1.0414 -1.2183 -4.0195
H -2.4962 0.1483 1.6274
H 0.6888 2.6732 -4.3806
H 3.2968 -1.1963 3.9678
N 1.5004 -0.7036 0.0767
C -0.3046 -0.4405 -4.2233
H -2.2635 2.4634 -2.2536
H 1.8206 1.8653 -3.2866
N 2.3862 -0.8253 4.2196
C 1.0159 -1.3311 2.3595
N 1.7285 -0.2718 3.0770
N 1.1691 -0.1739 -1.1130

Vibrational wavenumbers, cm⁻¹: 4, 41, 58, 85, 111, 132, 142, 158, 165, 167, 176, 189, 192, 230, 248, 252, 278, 320, 332, 399, 412, 431, 457, 522, 553, 586, 635, 653, 666, 681, 709, 712, 724, 766, 774, 782, 822, 856, 868, 869, 871, 888, 931, 950, 973, 1020, 1072, 1096, 1111, 1142, 1163, 1193, 1226, 1274, 1285, 1285, 1289, 1294, 1307, 1319, 1365, 1372, 1388, 1407, 1416, 1454, 1458, 1461, 1466, 1468, 1478, 1482, 1507, 1508, 1529, 1581, 1618, 1671, 3002, 3029, 3030, 3032, 3038, 3058, 3108, 3111, 3112, 3115, 3120, 3121, 3123, 3126, 3454, 3474, 3584, 3622
Zero-point energy: 740.1 kJ/mol
Entropy at 298.15 K (vibrations below 60 cm^-1 counted as 60): 567.1 J/(mol K)
Rotational constants (GHz): 1.070, 0.245, 0.221